Distorted molecules, calculated positions (Å) and forces (meV/Å, ±9). Atoms in the order of the SMILES, hydrogens last

## C[S@](=O)/C=C/c1cccc(S)c1

Energy above the relaxed shape: 393 meV

{"atoms": ["C", "S", "O", "C", "C", "C", "C", "C", "C", "C", "S", "C", "H", "H", "H", "H", "H", "H", "H", "H", "H", "H"],
 "positions": [[-3.25, 1.201, -2.334], [-2.818, 1.918, -0.74], [-1.834, 3.178, -1.044], [-1.802, 0.567, -0.203], [-0.507, 0.79, 0.032], [0.472, -0.185, 0.517], [0.138, -1.503, 0.844], [1.118, -2.378, 1.287], [2.44, -1.962, 1.411], [2.784, -0.651, 1.092], [4.471, -0.178, 1.271], [1.799, 0.23, 0.65], [-3.783, 0.264, -2.176], [-3.894, 1.917, -2.837], [-2.332, 1.043, -2.896], [-2.316, -0.37, -0.036], [-0.147, 1.795, -0.168], [-0.883, -1.844, 0.755], [0.856, -3.395, 1.54], [3.197, -2.654, 1.754], [4.321, 1.082, 0.854], [2.056, 1.252, 0.4]],
 "forces": [[56.0, 189.0, -71.0], [2442.0, 3164.0, -732.0], [-2597.0, -3594.0, 732.0], [122.0, 203.0, 28.0], [62.0, 3.0, 16.0], [4.0, -3.0, -10.0], [30.0, -19.0, 17.0], [20.0, 34.0, -1.0], [-49.0, -23.0, -6.0], [2.0, 15.0, -1.0], [11.0, -4.0, 3.0], [-16.0, -9.0, -8.0], [21.0, 17.0, 60.0], [15.0, -8.0, -2.0], [-17.0, 13.0, 12.0], [-50.0, 12.0, -25.0], [-31.0, 27.0, -14.0], [-24.0, -12.0, -2.0], [-6.0, -16.0, 0.0], [8.0, 1.0, 6.0], [-3.0, 8.0, -2.0], [-4.0, 4.0, -3.0]]}

## Nc1ccc(CO/C=C/CO)cc1

Energy above the relaxed shape: 4581 meV

{"atoms": ["N", "C", "C", "C", "C", "C", "O", "C", "C", "C", "O", "C", "C", "H", "H", "H", "H", "H", "H", "H", "H", "H", "H", "H", "H", "H"],
 "positions": [[-1.757, 2.953, 2.044], [-0.926, 2.105, 1.636], [-1.238, 0.788, 2.148], [-0.26, -0.1, 1.695], [0.876, 0.048, 0.941], [2.055, -0.945, 0.473], [2.378, -0.858, -0.822], [1.552, -1.26, -1.707], [0.251, -1.76, -1.45], [-0.571, -2.239, -2.687], [-1.922, -1.391, -2.811], [1.123, 1.448, 0.552], [0.17, 2.465, 0.881], [-1.956, 3.905, 1.523], [-2.849, 2.722, 2.189], [-2.015, 0.48, 2.718], [-0.322, -1.32, 2.146], [1.615, -1.893, 0.763], [2.977, -0.642, 1.143], [1.836, -1.163, -2.706], [-0.233, -2.021, -0.584], [-0.02, -2.071, -3.543], [-1.019, -3.185, -2.476], [-1.561, -0.464, -2.623], [1.861, 1.735, -0.232], [0.186, 3.327, 0.446]],
 "forces": [[-10231.0, 9086.0, 1112.0], [1391.0, -5410.0, 47.0], [5889.0, 1043.0, -4124.0], [-496.0, -6298.0, 2667.0], [2600.0, 4182.0, -1984.0], [-1556.0, 1519.0, 5214.0], [3286.0, 1397.0, -211.0], [-6411.0, -2309.0, 493.0], [2286.0, 261.0, -4628.0], [-2337.0, 2654.0, 3448.0], [3384.0, 851.0, 632.0], [-1631.0, -416.0, -581.0], [1503.0, -7261.0, 1513.0], [1654.0, -2340.0, 1130.0], [3659.0, -323.0, -69.0], [-2224.0, -373.0, 1552.0], [-239.0, 3370.0, -1321.0], [631.0, -803.0, -91.0], [-1729.0, -932.0, -1624.0], [744.0, 269.0, -1312.0], [-435.0, 24.0, 2306.0], [839.0, -270.0, -2025.0], [262.0, -776.0, -496.0], [-983.0, -1852.0, -411.0], [-218.0, -514.0, 988.0], [360.0, 5219.0, -2223.0]]}

## O/N=C\COC(F)(F)F

Energy above the relaxed shape: 444 meV

{"atoms": ["O", "N", "C", "C", "O", "C", "F", "F", "F", "H", "H", "H", "H"],
 "positions": [[1.194, 1.57, -1.875], [0.698, 2.314, -0.756], [0.148, 1.535, 0.049], [0.061, -0.016, -0.138], [-0.729, -0.388, 0.986], [-0.77, -1.718, 1.114], [0.419, -2.342, 1.293], [-1.285, -2.339, 0.019], [-1.561, -2.09, 2.145], [1.59, 2.187, -2.41], [-0.259, 2.008, 0.887], [1.013, -0.439, -0.152], [-0.539, -0.199, -1.057]],
 "forces": [[-1567.0, -2100.0, 2409.0], [986.0, 576.0, -1920.0], [256.0, -2607.0, -602.0], [-2423.0, 3530.0, -568.0], [340.0, -1577.0, 658.0], [-992.0, -2189.0, 295.0], [-328.0, 1025.0, 123.0], [102.0, 677.0, 275.0], [789.0, 970.0, -739.0], [1318.0, 2374.0, -1695.0], [-660.0, 308.0, 1313.0], [1405.0, -866.0, -17.0], [772.0, -120.0, 469.0]]}

## C=C[C@H]1C=C(C(C)C)C1

Energy above the relaxed shape: 6746 meV

{"atoms": ["C", "C", "C", "C", "C", "C", "C", "C", "C", "H", "H", "H", "H", "H", "H", "H", "H", "H", "H", "H", "H", "H", "H"],
 "positions": [[-2.082, 3.401, 0.014], [-1.571, 2.077, -0.034], [-0.141, 1.871, 0.341], [-0.179, 0.109, 1.039], [0.466, -0.13, 0.125], [1.169, -1.655, 0.034], [0.694, -2.561, 1.136], [0.725, -2.08, -1.397], [0.749, 1.009, -0.705], [-1.678, 4.084, 0.545], [-3.154, 3.623, -0.535], [-2.229, 1.475, -0.739], [0.231, 2.47, 0.988], [-0.792, 0.0, 2.053], [2.104, -1.489, 0.136], [1.222, -3.595, 0.974], [0.954, -2.172, 2.058], [-0.291, -2.63, 1.13], [-0.274, -2.212, -1.487], [1.107, -1.426, -2.025], [1.244, -3.059, -1.442], [1.737, 1.407, -0.648], [0.3, 0.984, -1.646]],
 "forces": [[-4823.0, -7084.0, -4525.0], [-1049.0, 4468.0, -1954.0], [-4769.0, -7966.0, -3624.0], [-11853.0, 8826.0, 15482.0], [11780.0, -9852.0, -11099.0], [-8368.0, 2011.0, -1988.0], [4559.0, -1759.0, -2155.0], [3180.0, -3938.0, 4746.0], [-842.0, 2246.0, 2113.0], [2767.0, 4770.0, 3306.0], [2830.0, -526.0, 1721.0], [1561.0, -111.0, 1188.0], [2715.0, 4198.0, 3825.0], [1899.0, -637.0, -2701.0], [6573.0, 960.0, 104.0], [-1204.0, 1713.0, 525.0], [835.0, 614.0, 1977.0], [-4502.0, -814.0, -195.0], [-3036.0, -254.0, -149.0], [1646.0, 2807.0, -3333.0], [-483.0, 239.0, -1056.0], [855.0, -106.0, -517.0], [-269.0, 196.0, -1693.0]]}

## C[S@](=O)[C@H](C=O)/C=C/S

Energy above the relaxed shape: 6241 meV

{"atoms": ["C", "S", "O", "C", "C", "O", "C", "C", "S", "H", "H", "H", "H", "H", "H", "H", "H"],
 "positions": [[1.82, -0.431, -0.947], [1.407, -0.103, 0.824], [1.979, -1.188, 1.74], [-0.256, -0.529, 0.754], [-0.395, -1.929, 0.202], [-0.885, -2.204, -0.698], [-1.048, 0.488, -0.221], [-1.214, 1.697, -0.008], [-1.939, 2.925, -1.087], [3.258, -0.342, -0.954], [1.572, 0.422, -1.377], [1.755, -1.38, -0.989], [-0.783, -0.427, 1.739], [-0.389, -2.526, 1.059], [-1.389, 0.037, -1.269], [-1.247, 2.178, 1.125], [-2.395, 3.604, -0.306]],
 "forces": [[7120.0, 3389.0, 5157.0], [2754.0, 61.0, 1949.0], [-414.0, 1078.0, -1498.0], [-3279.0, 2821.0, -2088.0], [5079.0, 5273.0, 16490.0], [-7615.0, -4989.0, -17225.0], [1606.0, -8202.0, -3100.0], [-2532.0, 8409.0, 4877.0], [4081.0, -6357.0, -7103.0], [-4197.0, -58.0, 348.0], [-1849.0, 2819.0, -3146.0], [-1414.0, -6455.0, -2029.0], [1058.0, -433.0, -580.0], [1250.0, -2422.0, 1597.0], [1095.0, 859.0, 2273.0], [951.0, -1366.0, -2807.0], [-3695.0, 5569.0, 6885.0]]}

## C=CCBCl

Energy above the relaxed shape: 2223 meV

{"atoms": ["C", "C", "C", "B", "Cl", "H", "H", "H", "H", "H", "H"],
 "positions": [[-0.498, 0.977, -1.584], [0.048, -0.052, -0.907], [-0.434, -0.406, 0.505], [0.725, -0.384, 1.249], [0.478, -0.15, 3.09], [-0.094, 1.211, -2.515], [-1.154, 1.671, -1.049], [0.927, -0.724, -1.296], [-1.316, 0.174, 0.796], [-0.858, -1.574, 0.612], [2.181, -0.605, 1.241]],
 "forces": [[677.0, -732.0, 1948.0], [-30.0, -1251.0, -624.0], [-4971.0, -2453.0, -4811.0], [7762.0, -360.0, 7348.0], [127.0, 4.0, -1020.0], [286.0, 632.0, -1411.0], [-78.0, -407.0, -539.0], [-1942.0, 1472.0, 430.0], [490.0, 43.0, 179.0], [1248.0, 2600.0, -513.0], [-3569.0, 452.0, -985.0]]}